## Isomers, calculated (gas phase, 298.15 K)

### C6H8F3NO (±0.009 eV)

{"isomer": "C=C(C)C/C(=N\\O)C(F)(F)F", "enthalpy_above_the_lowest_of_these_ev": 0.000}
{"isomer": "C=C(C)C/C(=N/O)C(F)(F)F", "enthalpy_above_the_lowest_of_these_ev": 0.120}

### C12H11NO2S (±0.011 eV)

{"isomer": "CS[C@@H]1COC(=O)[C@H]1c1ccc(C#N)cc1", "enthalpy_above_the_lowest_of_these_ev": 0.000}
{"isomer": "CS[C@@H]1COC(=O)[C@@H]1c1ccc(C#N)cc1", "enthalpy_above_the_lowest_of_these_ev": 0.049}

### C6H15O3P (±0.02 eV)

{"isomer": "CO[P@@](C)(=O)OCC(C)C", "enthalpy_above_the_lowest_of_these_ev": 0.000}
{"isomer": "COP(OC)OCC(C)C", "enthalpy_above_the_lowest_of_these_ev": 1.615}

### C9H10FN (±0.009 eV)

{"isomer": "FC/C=N/Cc1ccccc1", "enthalpy_above_the_lowest_of_these_ev": 0.000}
{"isomer": "FC/C=N\\Cc1ccccc1", "enthalpy_above_the_lowest_of_these_ev": 0.139}

### C5H8S (±0.013 eV)

{"isomer": "C=CCC(C)=S", "enthalpy_above_the_lowest_of_these_ev": 0.000}
{"isomer": "CC=C=CCS", "enthalpy_above_the_lowest_of_these_ev": 0.576}
{"isomer": "CCC=C=CS", "enthalpy_above_the_lowest_of_these_ev": 0.592}
{"isomer": "C=C=CCSC", "enthalpy_above_the_lowest_of_these_ev": 0.680}

### C6H11NO4 (±0.02 eV)

{"isomer": "CCCOC(=O)[C@@H](N)C(=O)O", "enthalpy_above_the_lowest_of_these_ev": 0.000}
{"isomer": "CCOC(=O)[C@@H](N)C(=O)OC", "enthalpy_above_the_lowest_of_these_ev": 0.489}

### C5H13NSi (±0.014 eV)

{"isomer": "C[Si](C)(C)CC=N", "enthalpy_above_the_lowest_of_these_ev": 0.000}
{"isomer": "CC(=N)[Si](C)(C)C", "enthalpy_above_the_lowest_of_these_ev": 0.110}
{"isomer": "CC(C)CC(=N)[SiH3]", "enthalpy_above_the_lowest_of_these_ev": 1.418}
{"isomer": "C=C(C)[C@@H](N)C[SiH3]", "enthalpy_above_the_lowest_of_these_ev": 1.493}
{"isomer": "C=CC[C@@H](N)C[SiH3]", "enthalpy_above_the_lowest_of_these_ev": 1.609}
{"isomer": "CC(C)[C@@H]1N[C@H]1[SiH3]", "enthalpy_above_the_lowest_of_these_ev": 1.983}

### C21H28N2O (±0.04 eV)

{"isomer": "C[C@@H](c1ccc[nH]1)[C@@]12CCCC[C@@H]1CCC[C@@H]2C(=O)c1cc[nH]c1", "enthalpy_above_the_lowest_of_these_ev": 0.000}
{"isomer": "CN[C@@H]1CNC[C@H](CCc2cccc([C@H](O)c3ccccc3)c2)C1", "enthalpy_above_the_lowest_of_these_ev": 0.425}
{"isomer": "C=C[C@@H]1CNC[C@@H](N(C)C)C[C@H]1[C@H](O)c1ccc2ccccc2c1", "enthalpy_above_the_lowest_of_these_ev": 1.339}
{"isomer": "C[C@@]1(CCc2ccnnc2)CCCCC[C@@H](Oc2ccccc2)C1", "enthalpy_above_the_lowest_of_these_ev": 1.486}
{"isomer": "CN(C)[C@@]12CCCC[C@@H]1[C@@H](CCc1ccc3ccccc3c1)ON2", "enthalpy_above_the_lowest_of_these_ev": 1.636}